Conformers, computed (gas phase, atoms numbered as in the SMILES, hydrogens last, ±0.4 kJ/mol)

**CC(=O)C/C=C/C=C/C=C/C#N**

conformer  shape                                                                       relative energy (kJ/mol)
1          C1-C2-C4-C5 169°; C2-C4-C5-C6 -128°; C5-C6-C7-C8 -179°; C7-C8-C9-C10 -179°  0.00
2          C1-C2-C4-C5 -87°; C2-C4-C5-C6 116°; C5-C6-C7-C8 -179°; C7-C8-C9-C10 -180°   0.90
3          C1-C2-C4-C5 73°; C2-C4-C5-C6 106°; C5-C6-C7-C8 -180°; C7-C8-C9-C10 180°     3.42
4          C1-C2-C4-C5 83°; C2-C4-C5-C6 21°; C5-C6-C7-C8 -179°; C7-C8-C9-C10 -180°     4.36
5          C1-C2-C4-C5 88°; C2-C4-C5-C6 -115°; C5-C6-C7-C8 27°; C7-C8-C9-C10 -180°     14.19

**CC(=O)C/C=C/C=C/C=C\C#N**

conformer  shape                                                                       relative energy (kJ/mol)
1          C1-C2-C4-C5 167°; C2-C4-C5-C6 -129°; C5-C6-C7-C8 -180°; C7-C8-C9-C10 -179°  0.00
2          C1-C2-C4-C5 89°; C2-C4-C5-C6 -116°; C5-C6-C7-C8 179°; C7-C8-C9-C10 -180°    0.77
3          C1-C2-C4-C5 179°; C2-C4-C5-C6 -125°; C5-C6-C7-C8 28°; C7-C8-C9-C10 -179°    14.07
4          C1-C2-C4-C5 -81°; C2-C4-C5-C6 114°; C5-C6-C7-C8 26°; C7-C8-C9-C10 -180°     15.12
5          C1-C2-C4-C5 87°; C2-C4-C5-C6 -114°; C5-C6-C7-C8 26°; C7-C8-C9-C10 180°      15.28

**CC(=O)C/C=C/C=C\C=C/C#N**

conformer  shape                                                                      relative energy (kJ/mol)
1          C1-C2-C4-C5 170°; C2-C4-C5-C6 -128°; C5-C6-C7-C8 -180°; C7-C8-C9-C10 180°  0.00
2          C1-C2-C4-C5 -85°; C2-C4-C5-C6 116°; C5-C6-C7-C8 -179°; C7-C8-C9-C10 179°   0.74
3          C1-C2-C4-C5 -51°; C2-C4-C5-C6 -106°; C5-C6-C7-C8 -179°; C7-C8-C9-C10 179°  2.37
4          C1-C2-C4-C5 70°; C2-C4-C5-C6 105°; C5-C6-C7-C8 180°; C7-C8-C9-C10 179°     2.76
5          C1-C2-C4-C5 85°; C2-C4-C5-C6 24°; C5-C6-C7-C8 -179°; C7-C8-C9-C10 -180°    3.08

**CC(=O)C/C=C/C=C\C=C\C#N**

conformer  shape                                                                      relative energy (kJ/mol)
1          C1-C2-C4-C5 -168°; C2-C4-C5-C6 128°; C5-C6-C7-C8 180°; C7-C8-C9-C10 -179°  0.00
2          C1-C2-C4-C5 89°; C2-C4-C5-C6 -115°; C5-C6-C7-C8 179°; C7-C8-C9-C10 -180°   1.03
3          C1-C2-C4-C5 74°; C2-C4-C5-C6 108°; C5-C6-C7-C8 -179°; C7-C8-C9-C10 180°    4.44
4          C1-C2-C4-C5 84°; C2-C4-C5-C6 18°; C5-C6-C7-C8 179°; C7-C8-C9-C10 -180°     5.20
5          C1-C2-C4-C5 -178°; C2-C4-C5-C6 116°; C5-C6-C7-C8 43°; C7-C8-C9-C10 -175°   10.43

**CC(=O)C/C=C/C=C\C=C/C(C)(C)C**

conformer  shape                                                                                           relative energy (kJ/mol)
1          C1-C2-C4-C5 -83°; C2-C4-C5-C6 115°; C5-C6-C7-C8 -179°; C7-C8-C9-C10 -179°; C9-C10-C11-C12 61°   0.00
2          C1-C2-C4-C5 -165°; C2-C4-C5-C6 129°; C5-C6-C7-C8 179°; C7-C8-C9-C10 -178°; C9-C10-C11-C12 179°  0.82
3          C1-C2-C4-C5 -69°; C2-C4-C5-C6 -106°; C5-C6-C7-C8 180°; C7-C8-C9-C10 -179°; C9-C10-C11-C12 179°  3.01
4          C1-C2-C4-C5 79°; C2-C4-C5-C6 21°; C5-C6-C7-C8 180°; C7-C8-C9-C10 180°; C9-C10-C11-C12 62°       3.91

**CC(=O)C/C=C/C=C\C=C\C(C)(C)C**

conformer  shape                                                                                           relative energy (kJ/mol)
1          C1-C2-C4-C5 84°; C2-C4-C5-C6 -114°; C5-C6-C7-C8 179°; C7-C8-C9-C10 -180°; C9-C10-C11-C12 1°     0.00
2          C1-C2-C4-C5 164°; C2-C4-C5-C6 -128°; C5-C6-C7-C8 -179°; C7-C8-C9-C10 178°; C9-C10-C11-C12 120°  1.17
3          C1-C2-C4-C5 80°; C2-C4-C5-C6 21°; C5-C6-C7-C8 -179°; C7-C8-C9-C10 179°; C9-C10-C11-C12 119°     3.54
4          C1-C2-C4-C5 179°; C2-C4-C5-C6 121°; C5-C6-C7-C8 43°; C7-C8-C9-C10 -176°; C9-C10-C11-C12 123°    8.88